Conformers (calculated, gas phase, atoms numbered as in the SMILES, hydrogens last, ±0.4 kJ/mol)

**CC#C[C@@H]1C[C@H]1/C=C/C(C)=O**

conformer,shape,energy above the lowest (kJ/mol)
1,C5-C6-C7-C8 -9°; C7-C8-C9-C10 1°,0.0
2,C5-C6-C7-C8 -5°; C7-C8-C9-C10 177°,2.2
3,C5-C6-C7-C8 80°; C7-C8-C9-C10 0°,2.3
4,C5-C6-C7-C8 83°; C7-C8-C9-C10 -175°,3.8

**CC#C[C@@H]1C[C@H]1/C=C\C(C)=O**

conformer,shape,energy above the lowest (kJ/mol)
1,C5-C6-C7-C8 -147°; C7-C8-C9-C10 -179°,0.0
2,C5-C6-C7-C8 -146°; C7-C8-C9-C10 -176°,0.0
3,C5-C6-C7-C8 -152°; C7-C8-C9-C10 -3°,6.7
4,C5-C6-C7-C8 -148°; C7-C8-C9-C10 -2°,6.7

**CC#C[C@@H]1C[C@@H]1/C=C/[C@H]1CO1**

conformer,shape,energy above the lowest (kJ/mol)
1,C5-C6-C7-C8 143°; C7-C8-C9-C10 153°,0.0
2,C5-C6-C7-C8 146°; C7-C8-C9-C10 -68°,2.5
3,C5-C6-C7-C8 19°; C7-C8-C9-C10 151°,5.2
4,C5-C6-C7-C8 26°; C7-C8-C9-C10 -69°,9.1

**CC#C[C@@H]1C[C@@H]1/C=C\[C@H]1CO1**

conformer,shape,energy above the lowest (kJ/mol)
1,C5-C6-C7-C8 144°; C7-C8-C9-C10 152°,0.0
2,C5-C6-C7-C8 142°; C7-C8-C9-C10 -67°,4.6
3,C5-C6-C7-C8 -135°; C7-C8-C9-C10 149°,5.0
4,C5-C6-C7-C8 46°; C7-C8-C9-C10 54°,14.2

**CC#C[C@@H]1C[C@H]1/C=C/[C@@H]1CO1**

conformer,shape,energy above the lowest (kJ/mol)
1,C5-C6-C7-C8 -147°; C7-C8-C9-C10 70°,0.0
2,C5-C6-C7-C8 -147°; C7-C8-C9-C10 70°,0.0
3,C5-C6-C7-C8 -16°; C7-C8-C9-C10 -153°,1.5
4,C5-C6-C7-C8 -19°; C7-C8-C9-C10 70°,4.7
5,C5-C6-C7-C8 90°; C7-C8-C9-C10 -40°,12.7

**CC#C[C@@H]1C[C@@H]1/C=C/CC**

conformer,shape,energy above the lowest (kJ/mol)
1,C5-C6-C7-C8 145°; C7-C8-C9-C10 -118°,0.0
2,C5-C6-C7-C8 21°; C7-C8-C9-C10 114°,3.9
3,C5-C6-C7-C8 26°; C7-C8-C9-C10 -120°,5.1
4,C5-C6-C7-C8 27°; C7-C8-C9-C10 0°,5.5
5,C5-C6-C7-C8 -121°; C7-C8-C9-C10 -117°,8.2